Calculated deprotonation enthalpies of COC(=O)C(S)NC(=O)c1ccccc1 (gas phase, 298.15 K, from a machine-learned potential, ±3 kJ/mol):

ion formed	atom	deprotonation enthalpy (kJ/mol)
COC(=O)C([S-])NC(=O)c1ccccc1	S	1403.6
COC(=O)C(S)[N-]C(=O)c1ccccc1	N	1431.3
COC(=O)[C-](S)NC(=O)c1ccccc1	C	1474.6